One bond to hydrogen stretched or pressed: computed positions (Å) and forces (meV/Å, ±9); atoms in the order of the SMILES, hydrogens last

| molecule | bond | relaxed length (Å) | length (Å) | force on H, away from its neighbour (meV/Å) | energy above the relaxed shape (meV) |
| --- | --- | --- | --- | --- | --- |
| CCC(=O)CN | C1–H8 | 1.087 | 1.195 | -2662 | 159 |
| O=CCCCO | O6–H14 | 0.957 | 1.051 | -3554 | 187 |
| C#C[C@H]1C[C@H]1c1ccccc1 | C11–H21 | 1.081 | 1.406 | -4748 | 1037 |
| C=C(C)C[C@H](C=O)C(C)(C)C | C3–H16 | 1.088 | 1.197 | -2672 | 161 |

## CCC(=O)CN

| atom | x (Å) | y (Å) | z (Å) | Fx (meV/Å) | Fy (meV/Å) | Fz (meV/Å) |
| --- | --- | --- | --- | --- | --- | --- |
| C1 | -1.405 | -1.781 | 0.509 | 1649 | -1663 | -214 |
| C2 | -0.753 | -0.440 | 0.789 | 67 | -100 | -11 |
| C3 | 0.187 | 0.007 | -0.307 | 14 | 24 | 15 |
| O4 | 0.380 | -0.651 | -1.305 | 2 | -6 | -23 |
| C5 | 0.885 | 1.343 | -0.093 | 0 | -10 | -28 |
| N6 | 1.784 | 1.762 | -1.145 | -1 | -1 | -18 |
| H7 | -1.975 | -1.746 | -0.418 | 79 | -71 | -14 |
| H8 | -0.580 | -2.637 | 0.389 | -1848 | 1898 | 259 |
| H9 | -2.077 | -2.056 | 1.319 | 64 | -74 | 4 |
| H10 | -0.185 | -0.462 | 1.723 | -8 | 3 | -6 |
| H11 | -1.502 | 0.345 | 0.924 | -20 | -13 | -8 |
| H12 | 0.115 | 2.102 | 0.055 | -8 | 11 | 1 |
| H13 | 1.429 | 1.289 | 0.853 | 10 | -4 | 16 |
| H14 | 1.278 | 1.797 | -2.022 | 4 | 1 | 20 |
| H15 | 2.492 | 1.052 | -1.283 | -6 | 4 | 7 |

## O=CCCCO

| atom | x (Å) | y (Å) | z (Å) | Fx (meV/Å) | Fy (meV/Å) | Fz (meV/Å) |
| --- | --- | --- | --- | --- | --- | --- |
| O1 | 0.508 | 2.120 | 0.791 | 31 | 13 | -9 |
| C2 | -0.591 | 1.622 | 0.844 | -39 | -20 | 14 |
| C3 | -1.063 | 0.493 | -0.027 | -13 | 12 | 4 |
| C4 | 0.004 | -0.081 | -0.942 | -2 | -18 | -9 |
| C5 | 1.052 | -0.876 | -0.193 | 114 | -31 | 48 |
| O6 | 0.387 | -1.945 | 0.478 | 2261 | -1808 | 1896 |
| H7 | -1.337 | 2.002 | 1.566 | 5 | 1 | -5 |
| H8 | -1.476 | -0.281 | 0.624 | -1 | -1 | 9 |
| H9 | -1.911 | 0.880 | -0.600 | -4 | 5 | -1 |
| H10 | -0.468 | -0.734 | -1.677 | -3 | 0 | -5 |
| H11 | 0.503 | 0.725 | -1.481 | -6 | -14 | 8 |
| H12 | 1.787 | -1.269 | -0.899 | 5 | 17 | -13 |
| H13 | 1.568 | -0.234 | 0.522 | 5 | 15 | -2 |
| H14 | 1.098 | -2.473 | 1.044 | -2354 | 1829 | -1936 |

## C#C[C@H]1C[C@H]1c1ccccc1

| atom | x (Å) | y (Å) | z (Å) | Fx (meV/Å) | Fy (meV/Å) | Fz (meV/Å) |
| --- | --- | --- | --- | --- | --- | --- |
| C1 | -1.548 | -2.185 | 1.625 | -26 | -64 | -12 |
| C2 | -0.908 | -1.216 | 1.946 | 34 | 44 | 9 |
| C3 | -0.156 | -0.049 | 2.319 | -31 | -14 | -2 |
| C4 | 1.334 | -0.007 | 2.059 | 18 | 26 | 43 |
| C5 | 0.424 | 0.857 | 1.247 | 21 | 22 | 19 |
| C6 | 0.193 | 0.584 | -0.199 | -259 | 80 | 303 |
| C7 | 1.262 | 0.317 | -1.053 | -69 | -13 | -61 |
| C8 | 1.048 | 0.111 | -2.412 | 57 | -20 | -36 |
| C9 | -0.240 | 0.165 | -2.930 | 73 | 8 | 64 |
| C10 | -1.313 | 0.426 | -2.084 | -373 | 65 | 133 |
| C11 | -1.097 | 0.634 | -0.728 | -3117 | 720 | 2441 |
| H12 | -2.107 | -3.042 | 1.340 | 16 | 20 | 6 |
| H13 | -0.503 | 0.447 | 3.215 | 7 | -9 | -16 |
| H14 | 1.955 | 0.455 | 2.811 | 4 | -10 | -11 |
| H15 | 1.752 | -0.875 | 1.574 | 4 | -19 | -13 |
| H16 | 0.410 | 1.906 | 1.515 | -11 | -11 | -15 |
| H17 | 2.265 | 0.274 | -0.648 | -21 | 4 | 8 |
| H18 | 1.887 | -0.093 | -3.063 | -18 | 3 | 13 |
| H19 | -0.407 | 0.004 | -3.986 | -23 | -4 | 12 |
| H20 | -2.318 | 0.462 | -2.480 | 34 | 0 | -5 |
| H21 | -2.183 | 0.881 | 0.130 | 3683 | -826 | -2881 |

## C=C(C)C[C@H](C=O)C(C)(C)C

| atom | x (Å) | y (Å) | z (Å) | Fx (meV/Å) | Fy (meV/Å) | Fz (meV/Å) |
| --- | --- | --- | --- | --- | --- | --- |
| C1 | 2.140 | 2.332 | 1.199 | -13 | -32 | -25 |
| C2 | 1.984 | 1.250 | 0.432 | 102 | 136 | 47 |
| C3 | 2.818 | 1.016 | -0.791 | 1740 | 1630 | -168 |
| C4 | 0.944 | 0.207 | 0.753 | -22 | -15 | -18 |
| C5 | -0.089 | 0.049 | -0.375 | 25 | -21 | -12 |
| C6 | -0.663 | 1.412 | -0.674 | -6 | 14 | -58 |
| O7 | -0.715 | 1.903 | -1.777 | -1 | -25 | 48 |
| C8 | -1.210 | -0.985 | -0.083 | -24 | 19 | -1 |
| C9 | -2.099 | -1.101 | -1.324 | 12 | -2 | 22 |
| C10 | -0.585 | -2.350 | 0.193 | 8 | -17 | 17 |
| C11 | -2.077 | -0.583 | 1.111 | -31 | 25 | -6 |
| H12 | 1.527 | 2.493 | 2.075 | -11 | -2 | 10 |
| H13 | 2.887 | 3.080 | 0.968 | -4 | -14 | 0 |
| H14 | 3.266 | 0.021 | -0.769 | 74 | 48 | -4 |
| H15 | 2.211 | 1.078 | -1.696 | 70 | 69 | -8 |
| H16 | 3.694 | 1.827 | -0.876 | -1953 | -1815 | 173 |
| H17 | 0.444 | 0.477 | 1.684 | 12 | 2 | -10 |
| H18 | 1.438 | -0.753 | 0.914 | 7 | -7 | -2 |
| H19 | 0.417 | -0.279 | -1.287 | -15 | 6 | 17 |
| H20 | -1.043 | 1.971 | 0.200 | 1 | 16 | 5 |
| H21 | -1.513 | -1.396 | -2.194 | 0 | -5 | -12 |
| H22 | -2.872 | -1.852 | -1.160 | 2 | 0 | -2 |
| H23 | -2.589 | -0.157 | -1.559 | -3 | 5 | -3 |
| H24 | 0.074 | -2.651 | -0.623 | 6 | 0 | 0 |
| H25 | -1.369 | -3.101 | 0.288 | 1 | -3 | -10 |
| H26 | -0.011 | -2.357 | 1.119 | -6 | 1 | -10 |
| H27 | -2.842 | -1.343 | 1.276 | 9 | 3 | -2 |
| H28 | -1.495 | -0.498 | 2.028 | 10 | -1 | 12 |
| H29 | -2.590 | 0.364 | 0.943 | 9 | -21 | -1 |